Conformers, calculated (isolated molecules, atoms numbered as in the SMILES, hydrogens last, ±0.004 eV):

OB(O)[C@H](CC1CCCCCC1)C[C@@H]1CCO[C@H]1O:

{"conformer": "1", "shape": "H20-O1-B2-O3 -177°; O1-B2-O3-H21 1°; O1-B2-C4-C5 56°; B2-C4-C5-C6 58°; C4-C5-C6-C7 56°; hydrogen bond O1-H···O19 1.89 Å", "energy_above_the_lowest_ev": 0.000}
{"conformer": "2", "shape": "H20-O1-B2-O3 -5°; O1-B2-O3-H21 179°; O1-B2-C4-C5 82°; B2-C4-C5-C6 59°; C4-C5-C6-C7 -176°", "energy_above_the_lowest_ev": 0.193}
{"conformer": "3", "shape": "H20-O1-B2-O3 0°; O1-B2-O3-H21 -180°; O1-B2-C4-C5 -49°; B2-C4-C5-C6 -75°; C4-C5-C6-C7 60°", "energy_above_the_lowest_ev": 0.209}
{"conformer": "4", "shape": "H20-O1-B2-O3 -179°; O1-B2-O3-H21 0°; O1-B2-C4-C5 -130°; B2-C4-C5-C6 62°; C4-C5-C6-C7 72°", "energy_above_the_lowest_ev": 0.215}
{"conformer": "5", "shape": "H20-O1-B2-O3 -179°; O1-B2-O3-H21 -176°; O1-B2-C4-C5 -126°; B2-C4-C5-C6 175°; C4-C5-C6-C7 -69°; hydrogen bond O3-H···O19 1.93 Å", "energy_above_the_lowest_ev": 0.277}

OB(O)[C@H](CC1CCCCCC1)C[C@@H]1CCO[C@@H]1O:

{"conformer": "1", "shape": "H20-O1-B2-O3 2°; O1-B2-O3-H21 -7°; O1-B2-C4-C5 -123°; B2-C4-C5-C6 57°; C4-C5-C6-C7 56°", "energy_above_the_lowest_ev": 0.000}
{"conformer": "2", "shape": "H20-O1-B2-O3 178°; O1-B2-O3-H21 -1°; O1-B2-C4-C5 129°; B2-C4-C5-C6 -77°; C4-C5-C6-C7 57°", "energy_above_the_lowest_ev": 0.055}
{"conformer": "3", "shape": "H20-O1-B2-O3 -1°; O1-B2-O3-H21 178°; O1-B2-C4-C5 -57°; B2-C4-C5-C6 -76°; C4-C5-C6-C7 58°", "energy_above_the_lowest_ev": 0.055}
{"conformer": "4", "shape": "H20-O1-B2-O3 179°; O1-B2-O3-H21 179°; O1-B2-C4-C5 -53°; B2-C4-C5-C6 -76°; C4-C5-C6-C7 58°; hydrogen bond O3-H···O19 1.87 Å", "energy_above_the_lowest_ev": 0.115}
{"conformer": "5", "shape": "H20-O1-B2-O3 0°; O1-B2-O3-H21 1°; O1-B2-C4-C5 -53°; B2-C4-C5-C6 -77°; C4-C5-C6-C7 57°", "energy_above_the_lowest_ev": 0.188}

C#CC/C=N/C(=O)CC(F)(F)F:

{"conformer": "1", "shape": "C2-C3-C4-N5 -134°; C4-N5-C6-O7 -62°; N5-C6-C8-C9 -61°; C6-C8-C9-F10 72°", "energy_above_the_lowest_ev": 0.000}
{"conformer": "2", "shape": "C2-C3-C4-N5 126°; C4-N5-C6-O7 -64°; N5-C6-C8-C9 -73°; C6-C8-C9-F10 -172°", "energy_above_the_lowest_ev": 0.002}
{"conformer": "3", "shape": "C2-C3-C4-N5 -128°; C4-N5-C6-O7 47°; N5-C6-C8-C9 177°; C6-C8-C9-F10 62°", "energy_above_the_lowest_ev": 0.003}
{"conformer": "4", "shape": "C2-C3-C4-N5 0°; C4-N5-C6-O7 -46°; N5-C6-C8-C9 -175°; C6-C8-C9-F10 59°", "energy_above_the_lowest_ev": 0.040}

COc1ccc(CC(=S)c2ccc(N)cc2)cc1:

{"conformer": "1", "shape": "C1-O2-C3-C4 -178°; C5-C6-C7-C8 -136°; C6-C7-C8-S9 -108°; C7-C8-C10-C11 0°; C12-C13-N14-H28 -24°", "energy_above_the_lowest_ev": 0.000}
{"conformer": "2", "shape": "C1-O2-C3-C4 -1°; C5-C6-C7-C8 -138°; C6-C7-C8-S9 -108°; C7-C8-C10-C11 -179°; C12-C13-N14-H28 24°", "energy_above_the_lowest_ev": 0.005}
{"conformer": "3", "shape": "C1-O2-C3-C4 1°; C5-C6-C7-C8 -131°; C6-C7-C8-S9 -105°; C7-C8-C10-C11 1°; C12-C13-N14-H28 -159°", "energy_above_the_lowest_ev": 0.006}
{"conformer": "4", "shape": "C1-O2-C3-C4 179°; C5-C6-C7-C8 46°; C6-C7-C8-S9 -106°; C7-C8-C10-C11 179°; C12-C13-N14-H28 -159°", "energy_above_the_lowest_ev": 0.007}
{"conformer": "5", "shape": "C1-O2-C3-C4 1°; C5-C6-C7-C8 -134°; C6-C7-C8-S9 -108°; C7-C8-C10-C11 -178°; C12-C13-N14-H28 -23°", "energy_above_the_lowest_ev": 0.007}